Distorted molecules, calculated positions (Å) and forces (eV/Å, ±0.009). Atoms in the order of the SMILES, hydrogens last

COC[C@H](O)/C=C/[SiH3]

Energy above the relaxed shape: 5.669 eV

atom x y z Fx Fy Fz
C1 1.376 2.236 2.413 3.320 -2.073 -0.674
O2 1.385 0.778 2.002 -1.813 2.838 -0.630
C3 0.448 0.789 0.787 1.882 1.510 4.781
C4 0.451 -0.508 0.340 4.163 -7.036 -2.902
O5 1.968 -0.880 -0.187 0.949 3.149 3.797
C6 -0.228 -0.751 -1.050 -7.231 -5.711 13.672
C7 -1.384 -1.415 -0.878 2.809 6.574 -13.990
Si8 -2.515 -1.562 -2.732 1.421 0.343 2.574
H9 0.403 2.575 2.653 -0.838 0.245 0.476
H10 1.827 2.817 1.578 -0.632 -0.203 0.308
H11 2.160 2.311 3.209 -1.223 -0.065 -0.258
H12 -0.510 1.056 1.112 -1.607 0.589 0.652
H13 0.866 1.551 0.241 0.664 1.360 -2.244
H14 0.387 -1.334 1.213 -0.708 2.057 -2.140
H15 2.661 -0.323 0.517 -3.122 -2.374 -2.785
H16 0.279 -0.365 -1.668 5.893 5.221 -9.421
H17 -1.715 -1.945 -0.241 -3.794 -6.092 9.110
H18 -3.869 -0.894 -2.418 0.873 -0.546 -0.573
H19 -1.630 -0.819 -3.724 -0.735 -0.365 0.388
H20 -2.585 -3.031 -3.042 -0.274 0.579 -0.141

CC(=O)OC[C@H](O)[C@H](O)Br

Energy above the relaxed shape: 1.491 eV

atom x y z Fx Fy Fz
C1 1.169 2.685 0.367 -0.032 0.005 0.002
C2 1.501 1.321 -0.156 0.019 0.042 0.020
O3 2.566 0.958 -0.568 -0.008 -0.009 -0.001
O4 0.418 0.505 -0.104 -0.007 0.089 -0.005
C5 0.651 -0.843 -0.562 0.027 0.054 0.057
C6 -0.680 -1.564 -0.611 1.905 -2.494 0.682
O7 -1.387 -1.323 -1.742 -4.163 6.928 0.986
C8 -1.492 -1.537 0.683 -0.141 0.052 -0.199
O9 -1.958 -0.284 1.015 -0.084 0.078 -0.106
Br10 -0.420 -2.334 2.143 -0.032 0.062 -0.072
H11 0.885 2.612 1.415 0.001 0.002 0.000
H12 2.033 3.330 0.265 0.015 0.003 -0.007
H13 0.324 3.097 -0.181 0.013 -0.004 0.006
H14 1.347 -1.332 0.114 -0.004 0.035 0.018
H15 1.078 -0.811 -1.561 -0.010 -0.015 0.015
H16 -0.468 -2.606 -0.849 0.777 -0.468 1.025
H17 -1.890 -0.248 -1.349 1.709 -4.366 -2.429
H18 -2.350 -2.194 0.598 -0.016 -0.004 0.006
H19 -1.208 0.323 0.990 0.032 0.013 0.001